**Ladder cut from silicon, H26Si16, heated, 1.5 ps at each temperature, computed**

| temperature (K) | bonds left from before heating | pieces | outcome |
| --- | --- | --- | --- |
| 300 | 100% | 1 | holds its shape |
| 700 | 100% | 1 | holds its shape |
| 1100 | 100% | 1 | holds its shape |
| 1600 | 100% | 1 | holds its shape |
| 2200 | 100% | 1 | holds its shape |